**Enthalpies of isomers of C10H14N2O2 (calculated, gas phase, 298.15 K, ±0.6 kcal/mol)**

isomer: ΔH relative to the lowest isomer listed (kcal/mol)
- NCNC(=O)OCCc1ccccc1: 0.0
- NC(N)C(=O)OCCc1ccccc1: 8.0
- NC[C@H](COc1ccccc1)C(N)=O: 8.8
- C=C(C)[C@H](N)C(=O)NCc1ccco1: 31.7